# Calculated geometry and vibrations (gas phase, Å, at the energy minimum)

## O=CCNCc1ccccc1, C9H11NO

Frequencies (harmonic, cm-1): 26, 42, 66, 173, 198, 213, 255, 347, 411, 438, 480, 592, 627, 710, 713, 738, 746, 768, 820, 864, 927, 930, 992, 1005, 1011, 1019, 1048, 1081, 1085, 1109, 1172, 1191, 1194, 1236, 1246, 1274, 1322, 1348, 1370, 1396, 1417, 1477, 1489, 1500, 1510, 1533, 1634, 1655, 1783, 2908, 2947, 2951, 3043, 3065, 3170, 3182, 3191, 3200, 3208, 3548
Zero-point energy: 115.2 kcal/mol
Entropy at 298.15 K (vibrations below 60 cm^-1 counted as 60): 419.8 J/(mol K)
Rotational constants (GHz): 2.883, 0.516, 0.493

22
O=CCNCc1ccccc1
C -0.5043 -2.5156 0.7488
O -0.8634 3.9893 1.4292
H 1.9878 -3.0362 -1.4841
H 1.3174 -0.7584 -2.1601
C -0.8832 -1.2360 0.3636
H -1.6756 -0.7149 0.8829
C 1.1805 -2.5376 -0.9665
H 0.8231 -4.1666 0.3850
C 0.0876 3.2559 1.5473
H -1.4081 2.4905 -0.2479
C -0.2347 -0.5944 -0.6920
H 0.1023 1.1938 -1.7996
C 0.8009 -1.2537 -1.3477
C 0.2805 2.0070 0.7384
C -0.6638 0.7873 -1.1231
H -1.0129 -3.0026 1.5688
H -1.5925 0.7160 -1.6915
H 0.9003 3.4915 2.2554
H 0.5940 1.2006 1.4076
H 1.1492 2.2054 0.0841
C 0.5282 -3.1714 0.0834
N -0.9134 1.6499 0.0178

## CC(=O)O[C@@H](N)CC(C)C, C7H15NO2

Frequencies (harmonic, cm-1): 38, 44, 62, 85, 106, 185, 212, 237, 255, 294, 320, 348, 390, 410, 447, 511, 518, 614, 654, 809, 840, 879, 927, 933, 950, 970, 982, 1007, 1037, 1072, 1085, 1157, 1206, 1209, 1237, 1292, 1311, 1339, 1368, 1383, 1401, 1408, 1417, 1423, 1450, 1480, 1483, 1488, 1496, 1502, 1512, 1520, 1672, 1786, 3022, 3026, 3030, 3048, 3066, 3082, 3099, 3106, 3109, 3115, 3130, 3141, 3180, 3520, 3612
Zero-point energy: 138.7 kcal/mol
Entropy at 298.15 K (vibrations below 60 cm^-1 counted as 60): 459.8 J/(mol K)
Rotational constants (GHz): 2.211, 0.686, 0.628

25
CC(=O)O[C@@H](N)CC(C)C
C 0.7069 -1.7124 2.4224
H -2.3428 -0.9598 -0.7400
H -0.0543 -1.6215 -0.1637
H 0.0847 1.2453 -4.3022
N -2.1813 -0.0205 -0.4024
O -0.3962 0.2856 -1.9112
C 0.0748 -0.6258 0.2720
C -0.8080 0.3308 -0.5022
C -0.2053 -0.6796 1.7723
O 1.2345 1.7762 -1.4791
H -0.6688 1.3573 -0.1753
H -0.7398 1.4123 2.0565
C -0.0228 0.6829 2.4305
C 0.6400 1.0674 -2.2537
H -2.7633 0.6127 -0.9311
H 1.7536 -1.4232 2.3114
C 0.9504 0.9429 -3.7167
H 1.1135 -0.3312 0.1083
H 0.9814 1.0684 2.2431
H 1.8016 1.5690 -3.9582
H 0.5805 -2.6958 1.9685
H -1.2423 -0.9916 1.9120
H 0.4967 -1.8020 3.4881
H 1.1662 -0.0955 -3.9585
H -0.1600 0.6083 3.5092

## NC[C@@H]1C(=O)OC[C@H]1CF, C6H10FNO2

Frequencies (harmonic, cm-1): 60, 104, 110, 155, 204, 225, 253, 296, 311, 470, 532, 581, 625, 668, 730, 831, 856, 900, 936, 982, 992, 994, 1073, 1111, 1123, 1142, 1162, 1197, 1206, 1230, 1267, 1283, 1332, 1348, 1380, 1390, 1415, 1424, 1441, 1505, 1521, 1533, 1664, 1840, 3023, 3046, 3055, 3065, 3070, 3079, 3110, 3137, 3507, 3596
Zero-point energy: 104.5 kcal/mol
Entropy at 298.15 K (vibrations below 60 cm^-1 counted as 60): 406.4 J/(mol K)
Rotational constants (GHz): 1.824, 1.100, 0.830

20
NC[C@@H]1C(=O)OC[C@H]1CF
C 1.7788 0.2244 0.8935
H -0.2498 1.5464 -0.4867
O 1.2871 0.1362 -2.5015
H -0.4174 -1.7650 -2.1332
H -1.5451 0.3698 1.9316
C -0.1012 0.4628 -0.5228
H 2.3415 -0.4925 1.4844
N -1.0533 -1.6255 -1.3576
C -1.2987 -0.1964 -1.1861
H 0.0963 -1.1237 0.8881
H -0.1086 0.2407 2.9661
C 1.1723 0.2262 -1.3125
F -0.3310 1.9681 1.9695
O 2.2209 0.1003 -0.4694
C 0.2770 -0.0467 0.8620
H -1.9108 -2.1037 -1.5948
H -1.5015 0.3263 -2.1245
H 1.9948 1.2358 1.2379
H -2.1718 -0.0693 -0.5446
C -0.4794 0.5860 2.0008

## NCC/C=N\CO, C4H10N2O

Frequencies (harmonic, cm-1): 43, 91, 129, 189, 227, 255, 296, 406, 432, 532, 632, 834, 848, 886, 939, 963, 993, 1084, 1113, 1116, 1139, 1172, 1239, 1263, 1335, 1351, 1355, 1415, 1425, 1446, 1489, 1520, 1525, 1663, 1720, 2979, 2993, 3053, 3084, 3089, 3090, 3125, 3499, 3589, 3831
Zero-point energy: 93.5 kcal/mol
Entropy at 298.15 K (vibrations below 60 cm^-1 counted as 60): 377.6 J/(mol K)
Rotational constants (GHz): 4.761, 1.447, 1.246

17
NCC/C=N\CO
H -1.7882 0.5425 -1.4033
N -0.2005 1.2325 1.4994
H -1.5436 -1.5697 -0.1754
O 2.7762 -1.5936 -0.3085
H 1.7287 0.1159 -0.1477
H -2.2361 0.7457 1.0081
H 1.6857 -0.6224 -1.7683
H -0.4126 1.7817 2.3207
C -0.6722 -0.9609 -0.4169
C -1.3384 1.2140 0.5854
H 2.5224 -2.5112 -0.4339
C 1.6636 -0.8258 -0.6918
H -0.0946 0.9806 -1.1494
N 0.4495 -1.5567 -0.3839
H -1.5947 2.2447 0.3442
C -0.9542 0.4872 -0.7010
H 0.0091 0.2956 1.8222